## Vibrations (computed, isolated molecules, harmonic)

### C=CC/C=C(\C)C1CC1, C9H14

Vibrational wavenumbers, cm⁻¹: 26, 70, 86, 122, 137, 202, 217, 323, 360, 430, 486, 540, 561, 631, 729, 792, 832, 870, 890, 926, 937, 939, 963, 1011, 1026, 1044, 1049, 1059, 1081, 1098, 1135, 1141, 1194, 1204, 1229, 1265, 1324, 1344, 1370, 1411, 1430, 1447, 1470, 1481, 1488, 1505, 1515, 1690, 1724, 3029, 3032, 3061, 3086, 3136, 3140, 3142, 3143, 3154, 3154, 3158, 3231, 3241, 3246
Zero-point energy: 128.3 kcal/mol
Entropy at 298.15 K (vibrations below 60 cm^-1 counted as 60): 418.2 J/(mol K)
Rotational constants (GHz): 3.253, 0.846, 0.797

### c1ccc(CC[C@]23CCCCS[C@H]2CSCC3)cc1, C17H24S2

Vibrational wavenumbers, cm⁻¹: 19, 23, 51, 76, 101, 108, 152, 160, 204, 227, 234, 264, 282, 297, 333, 336, 367, 370, 375, 410, 447, 468, 483, 516, 520, 586, 616, 629, 673, 685, 704, 711, 729, 755, 765, 774, 810, 824, 842, 858, 872, 889, 918, 926, 934, 967, 984, 986, 1004, 1016, 1018, 1021, 1040, 1045, 1049, 1059, 1082, 1105, 1110, 1131, 1142, 1165, 1172, 1191, 1198, 1210, 1221, 1235, 1238, 1245, 1264, 1277, 1289, 1303, 1314, 1316, 1329, 1335, 1340, 1358, 1364, 1375, 1389, 1394, 1396, 1402, 1466, 1467, 1471, 1479, 1485, 1489, 1492, 1496, 1499, 1506, 1533, 1633, 1654, 3019, 3022, 3024, 3028, 3030, 3034, 3038, 3039, 3048, 3054, 3065, 3073, 3073, 3078, 3082, 3097, 3099, 3105, 3117, 3162, 3166, 3185, 3194, 3207
Zero-point energy: 236.0 kcal/mol
Entropy at 298.15 K (vibrations below 60 cm^-1 counted as 60): 561.9 J/(mol K)
Rotational constants (GHz): 0.509, 0.184, 0.150